**Heats of reaction, calculated (gas phase, 298.15 K, ±0.04 eV)**

reaction,reaction enthalpy (eV),Gibbs energy of reaction (eV)
CC(C)(C)c1c[nH]c2cc(Br)ccc12 + C -> CC(C)C + Cc1c[nH]c2cc(Br)ccc12,0.171,0.060
CC(C)(C)c1c[nH]c2cc(Br)ccc12 + ClCl -> CC(C)(CCl)c1c[nH]c2cc(Br)ccc12 + Cl,-1.248,-1.217
CC(C)(C)c1c[nH]c2cc(Br)ccc12 + Cl -> CC(C)(C)c1c[nH]c2cc(Cl)ccc12 + Br,0.052,0.049
CC(C)(C)c1c[nH]c2cc(Br)ccc12 + ClCl -> CC(C)(C)c1c[nH]c2cc(Br)cc(Cl)c12 + Cl,-1.094,-1.046
CC(C)(C)c1c[nH]c2cc(C#N)ccc12 + O -> CC(C)(C)c1c[nH]c2cc(C(N)=O)ccc12,-0.748,-0.253
CC(C)(C)c1c[nH]c2cc(C#N)ccc12 + ClCl -> CC(C)(C)c1c[nH]c2cc(C#N)cc(Cl)c12 + Cl,-1.069,-1.024
CC(C)(C)c1c[nH]c2cc(C#N)ccc12 + O[N+](=O)[O-] -> CC(C)(C)c1c[nH]c2cc(C#N)cc([N+](=O)[O-])c12 + O,-0.913,-0.840
CC(C)(C)c1c[nH]c2cc(C#N)ccc12 + O[N+](=O)[O-] -> CC(C)(C)c1c([N+](=O)[O-])[nH]c2cc(C#N)ccc12 + O,-0.974,-0.880
CC(C)(C)c1c[nH]c2cc(C(F)(F)F)ccc12 + ClCl -> CC(C)(C)c1c[nH]c2c(Cl)c(C(F)(F)F)ccc12 + Cl,-1.180,-1.149
CC(C)(C)c1c[nH]c2cc(C(F)(F)F)ccc12 + O[N+](=O)[O-] -> CC(C)(C)c1c([N+](=O)[O-])[nH]c2cc(C(F)(F)F)ccc12 + O,-1.000,-0.903
CC(C)(C)c1c[nH]c2cc(C(F)(F)F)ccc12 + O[N+](=O)[O-] -> CC(C)(C)c1c[nH]c2cc(C(F)(F)F)cc([N+](=O)[O-])c12 + O,-0.941,-0.865
CC(C)(C)c1c[nH]c2cc(C(F)(F)F)ccc12 + ClCl -> CC(C)(CCl)c1c[nH]c2cc(C(F)(F)F)ccc12 + Cl,-1.240,-1.210
CC(C)(C)c1c[nH]c2cc(C(N)=O)ccc12 + O[N+](=O)[O-] -> CC(C)(C)c1c([N+](=O)[O-])[nH]c2cc(C(N)=O)ccc12 + O,-1.014,-0.918
CC(C)(C)c1c[nH]c2cc(C(N)=O)ccc12 + ClCl -> CC(C)(C)c1c[nH]c2cc(C(N)=O)cc(Cl)c12 + Cl,-1.108,-1.062
CC(C)(C)c1c[nH]c2cc(C(N)=O)ccc12 + O[N+](=O)[O-] -> CC(C)(C)c1c[nH]c2cc(C(N)=O)c([N+](=O)[O-])cc12 + O,-1.119,-1.049
CC(C)(C)c1c[nH]c2cc(C(N)=O)ccc12 + C -> CC + CC(C)c1c[nH]c2cc(C(N)=O)ccc12,0.217,0.145
CC(C)(C)c1c[nH]c2cc(C3CC3)ccc12 + ClCl -> CC(C)(C)c1c(Cl)[nH]c2cc(C3CC3)ccc12 + Cl,-1.088,-1.064
CC(C)(C)c1c[nH]c2cc(C3CC3)ccc12 + C -> CC + CC(C)c1c[nH]c2cc(C3CC3)ccc12,0.218,0.144
CC(C)(C)c1c[nH]c2cc(C3CC3)ccc12 + ClCl -> CC(C)(C)c1c[nH]c2cc(C3CC3)cc(Cl)c12 + Cl,-1.141,-1.097
CC(C)(C)c1c[nH]c2cc(C3CC3)ccc12 + O[N+](=O)[O-] -> CC(C)(C)c1c[nH]c2cc(C3CC3)c([N+](=O)[O-])cc12 + O,-1.290,-1.221
CC(C)(C)c1c[nH]c2cc(C=O)ccc12 + ClCl -> CC(C)(CCl)c1c[nH]c2cc(C=O)ccc12 + Cl,-1.243,-1.213
CC(C)(C)c1c[nH]c2cc(C=O)ccc12 + C#N -> CC(C)(C)c1c[nH]c2cc(C(O)C#N)ccc12,-0.378,0.098
CC(C)(C)c1c[nH]c2cc(C=O)ccc12 + NO -> CC(C)(C)c1c[nH]c2cc(C=NO)ccc12 + O,-0.494,-0.441
CC(C)(C)c1c[nH]c2cc(C=O)ccc12 + C -> C=O + Cc1ccc2c(C(C)(C)C)c[nH]c2c1,0.627,0.537
CC(C)(C)c1c[nH]c2cc(CO)ccc12 -> CC(C)(C)c1c[nH]c2cc(C=O)ccc12 + [H][H],0.533,0.180
CC(C)(C)c1c[nH]c2cc(CO)ccc12 + C -> CO + Cc1ccc2c(C(C)(C)C)c[nH]c2c1,0.222,0.120
CC(C)(C)c1c[nH]c2cc(CO)ccc12 + C -> CC + CC(C)c1c[nH]c2cc(CO)ccc12,0.227,0.154
CC(C)(C)c1c[nH]c2cc(CO)ccc12 + O[N+](=O)[O-] -> CC(C)(C)c1c[nH]c2cc(CO)cc([N+](=O)[O-])c12 + O,-1.014,-0.936
CC(C)(C)c1c[nH]c2cc(Cl)ccc12 + O[N+](=O)[O-] -> CC(C)(C)c1c([N+](=O)[O-])[nH]c2cc(Cl)ccc12 + O,-1.039,-0.942
CC(C)(C)c1c[nH]c2cc(Cl)ccc12 + ClCl -> CC(C)(C)c1c(Cl)[nH]c2cc(Cl)ccc12 + Cl,-1.081,-1.054
CC(C)(C)c1c[nH]c2cc(Cl)ccc12 + C -> CC + CC(C)c1c[nH]c2cc(Cl)ccc12,0.217,0.146
CC(C)(C)c1c[nH]c2cc(Cl)ccc12 + ClCl -> CC(C)(C)c1c[nH]c2c(Cl)c(Cl)ccc12 + Cl,-1.244,-1.218
CC(C)(C)c1ccc2c(C(F)(F)F)c[nH]c2c1 + ClCl -> CC(C)(C)c1ccc2c(C(F)(F)F)c[nH]c2c1Cl + Cl,-1.154,-1.116
CC(C)(C)c1ccc2c(C(F)(F)F)c[nH]c2c1 + ClCl -> CC(C)(C)c1cc(Cl)c2c(C(F)(F)F)c[nH]c2c1 + Cl,-1.204,-1.166
CC(C)(C)c1ccc2c(C(F)(F)F)c[nH]c2c1 + ClCl -> CC(C)(CCl)c1ccc2c(C(F)(F)F)c[nH]c2c1 + Cl,-1.234,-1.199
CC(C)(C)c1ccc2c(C(F)(F)F)c[nH]c2c1 + C -> CC(C)C + Cc1ccc2c(C(F)(F)F)c[nH]c2c1,0.138,0.011
CC(C)(C)c1ccc2c(C(N)=O)c[nH]c2c1 + O[N+](=O)[O-] -> CC(C)(C)c1cc([N+](=O)[O-])c2c(C(N)=O)c[nH]c2c1 + O,-1.126,-1.042
CC(C)(C)c1ccc2c(C(N)=O)c[nH]c2c1 + C -> CC(C)C + Cc1ccc2c(C(N)=O)c[nH]c2c1,0.138,0.007
CC(C)(C)c1ccc2c(C(N)=O)c[nH]c2c1 + ClCl -> CC(C)(C)c1cc2[nH]cc(C(N)=O)c2cc1Cl + Cl,-1.094,-1.058
CC(C)(C)c1ccc2c(C3CC3)c[nH]c2c1 + ClCl -> CC(C)(C)c1ccc2c(C3(Cl)CC3)c[nH]c2c1 + Cl,-1.290,-1.250
CC(C)(C)c1ccc2c(C3CC3)c[nH]c2c1 + ClCl -> CC(C)(C)c1ccc2c(C3CC3)c[nH]c2c1Cl + Cl,-1.184,-1.145
CC(C)(C)c1ccc2c(C3CC3)c[nH]c2c1 + [H][H] -> CC(C)c1c[nH]c2cc(C(C)(C)C)ccc12,-1.619,-1.265
CC(C)(C)c1ccc2c(C3CC3)c[nH]c2c1 + ClCl -> CC(C)(C)c1cc2[nH]cc(C3CC3)c2cc1Cl + Cl,-1.114,-1.075
CC(C)(C)c1ccc2c(C=O)c[nH]c2c1 + C -> C=O + Cc1c[nH]c2cc(C(C)(C)C)ccc12,0.654,0.575
CC(C)(C)c1ccc2c(C=O)c[nH]c2c1 + CN -> CN=Cc1c[nH]c2cc(C(C)(C)C)ccc12 + O,-0.176,-0.120
CC(C)(C)c1ccc2c(C=O)c[nH]c2c1 + OO -> CC(C)(C)c1ccc2c(C(=O)O)c[nH]c2c1 + O,-3.790,-3.730
CC(C)(C)c1ccc2c(C=O)c[nH]c2c1 + O -> CC(C)(C)c1ccc2c(C(O)O)c[nH]c2c1,-0.076,0.405